Calculated bond dissociation enthalpy by substituent (isolated molecules, 298.15 K, ±0.5 kcal/mol)

substituent: molecule | product | bond dissociation enthalpy (kcal/mol)
bromo: CCCCCCCBr | CCCCC[CH]CBr + [H] | 96.5
chloro: CCCCCCCCl | CCCCC[CH]CCl + [H] | 98.2
dimethylamino: CCCCCCCN(C)C | CCCCC[CH]CN(C)C + [H] | 98.3
isopropyl: CCCCCCCC(C)C | CCCCC[CH]CC(C)C + [H] | 98.4
ethyl: CCCCCCCCC | CCC[CH]CCCCC + [H] | 98.6
cyclopropyl: CCCCCCCC1CC1 | CCCCC[CH]CC1CC1 + [H] | 98.8
vinyl: C=CCCCCCCC | C=CC[CH]CCCCC + [H] | 98.8
phenyl: CCCCCCCc1ccccc1 | CCCCC[CH]Cc1ccccc1 + [H] | 99.3
amino: CCCCCCCN | CCCCC[CH]CN + [H] | 99.3
methoxy: CCCCCCCOC | CCCCC[CH]COC + [H] | 99.5
acetoxy: CCCCCCCOC(C)=O | CCCCC[CH]COC(C)=O + [H] | 99.6
acetamido: CCCCCCCNC(C)=O | CCCCC[CH]CNC(C)=O + [H] | 99.7